# Calculated bond dissociation enthalpy by substituent (isolated molecules, 298.15 K, from a machine-learned potential, ±0.6 kcal/mol)

substituent                molecule                              product                                       bond dissociation enthalpy (kcal/mol)
methyl                     CC1=CC(=O)C=CC1=O                     CC1=[C]C(=O)C=CC1=O + [H]                     113.0
4-(trifluoromethyl)phenyl  O=C1C=CC(=O)C(c2ccc(C(F)(F)F)cc2)=C1  O=C1[C]=C(c2ccc(C(F)(F)F)cc2)C(=O)C=C1 + [H]  113.0
methoxy                    COC1=CC(=O)C=CC1=O                    COC1=[C]C(=O)C=CC1=O + [H]                    114.0
fluoromethyl               O=C1C=CC(=O)C(CF)=C1                  O=C1[C]=C(CF)C(=O)C=C1 + [H]                  114.8
fluoro                     O=C1C=CC(=O)C(F)=C1                   O=C1[C]=C(F)C(=O)C=C1 + [H]                   116.2

substituent    molecule             product                       bond dissociation enthalpy (kcal/mol)
acetoxy        CC(=O)OCCCc1ccccc1   CC(=O)O[CH]CCc1ccccc1 + [H]   98.3
ethyl          CCCCCc1ccccc1        CC[CH]CCc1ccccc1 + [H]        98.9
tert-butyl     CC(C)(C)CCCc1ccccc1  CC(C)(C)[CH]CCc1ccccc1 + [H]  99.2
allyl          C=CCCCCc1ccccc1      C=CC[CH]CCc1ccccc1 + [H]      99.3
hydroxymethyl  OCCCCc1ccccc1        OC[CH]CCc1ccccc1 + [H]        99.7